A distorted molecule, calculated positions (pm) and forces (nN, ±0.014). Atoms in the order of the SMILES, hydrogens last

**NC[C@H](O)[C@H](O)CCO**

Energy above the relaxed shape: 293 zJ

Positions:
N1 -21.2 -285.8 -36.4
C2 60.7 -196.6 51.5
C3 -6.2 -75.6 56.9
O4 -140.7 -77.3 98.0
C5 -1.5 10.6 -70.5
O6 139.5 33.1 -102.2
C7 -72.6 138.6 -64.6
C8 -31.9 234.9 45.8
O9 97.4 278.0 46.0
H10 7.4 -388.8 -8.1
H11 13.6 -276.9 -133.0
H12 64.1 -252.2 156.1
H13 165.1 -184.0 17.9
H14 39.1 -10.6 143.0
H15 -175.0 -171.9 60.2
H16 -36.6 -43.6 -149.8
H17 174.0 110.4 -44.9
H18 -175.0 121.2 -57.8
H19 -57.8 189.6 -168.9
H20 -104.2 321.9 44.9
H21 -56.6 188.0 147.5
H22 103.5 332.3 -23.8

Forces:
N1 2.624 -4.873 0.536
C2 2.749 -8.757 1.857
C3 -1.982 11.393 3.946
O4 -3.010 -7.025 -1.899
C5 5.574 0.333 3.026
O6 0.755 2.354 1.680
C7 1.730 3.627 -2.939
C8 -5.992 -0.742 3.255
O9 2.006 -3.901 5.341
H10 -1.501 4.281 -1.536
H11 -0.541 -0.085 0.898
H12 -0.154 2.206 -3.086
H13 -0.760 -0.029 0.175
H14 -0.167 -1.481 -2.547
H15 1.578 5.080 1.904
H16 -1.587 -2.482 -3.371
H17 -1.773 -2.940 -1.932
H18 -2.908 -0.366 0.486
H19 -0.197 -1.174 2.762
H20 1.165 -1.051 -0.364
H21 1.070 0.696 -2.210
H22 1.326 4.936 -5.979